**Geometry and vibrations, calculated (isolated molecules, Å, at the energy minimum)**

**C=CC=C=CC(C)=O, C7H8O**

Frequencies (harmonic, cm-1): 51, 65, 98, 138, 176, 218, 352, 380, 476, 533, 544, 625, 658, 802, 806, 905, 927, 928, 1011, 1017, 1046, 1093, 1183, 1255, 1271, 1318, 1379, 1398, 1471, 1475, 1482, 1670, 1746, 1990, 3051, 3122, 3146, 3154, 3169, 3170, 3178, 3251
Zero-point energy: 79.7 kcal/mol
Entropy at 298.15 K (vibrations below 60 cm^-1 counted as 60): 394.6 J/(mol K)
Rotational constants (GHz): 6.265, 0.836, 0.779

16
C7H8O
C -2.9917 1.3878 0.5719
C -1.9752 0.8443 -0.1051
C -1.2546 -0.3348 0.3615
C -0.2497 -0.8761 -0.2870
C 0.7734 -1.3904 -0.9267
C 2.1777 -0.9589 -0.6894
C 2.4257 0.1150 0.3353
O 3.0775 -1.4749 -1.3193
H -3.3292 0.9659 1.5088
H -3.5054 2.2618 0.2025
H -1.6493 1.2761 -1.0425
H -1.5719 -0.7848 1.2964
H 0.6408 -2.1661 -1.6707
H 1.8865 1.0227 0.0660
H 2.0549 -0.2031 1.3090
H 3.4905 0.3156 0.3890

**CC#CCO/C=C\OC(C)=O, C8H10O3**

Frequencies (harmonic, cm-1): 45, 56, 65, 75, 92, 103, 126, 206, 236, 271, 285, 348, 373, 414, 502, 548, 595, 653, 739, 757, 806, 893, 908, 958, 998, 1048, 1059, 1060, 1069, 1071, 1159, 1181, 1258, 1300, 1336, 1390, 1406, 1418, 1428, 1481, 1487, 1490, 1496, 1501, 1736, 1814, 2317, 3048, 3063, 3073, 3124, 3127, 3128, 3140, 3181, 3214, 3242
Zero-point energy: 104.2 kcal/mol
Entropy at 298.15 K (vibrations below 60 cm^-1 counted as 60): 471.0 J/(mol K)
Rotational constants (GHz): 1.271, 1.016, 0.724

21
C8H10O3
C -1.9966 0.1322 -2.0098
C -0.6477 -0.3060 -1.6672
C 0.4676 -0.6416 -1.3534
C 1.8187 -0.9733 -0.9058
O 2.6646 0.1755 -0.8111
C 2.2916 1.1927 0.0012
C 1.3868 1.2548 0.9771
O 0.6604 0.1567 1.4184
C -0.6817 0.3411 1.5172
C -1.3476 -0.9225 1.9645
O -1.2270 1.3805 1.2672
H -2.6517 -0.7230 -2.1654
H -1.9885 0.7252 -2.9219
H -2.4032 0.7420 -1.2043
H 1.7803 -1.4898 0.0523
H 2.3168 -1.6121 -1.6302
H 2.8612 2.0854 -0.2078
H 1.1974 2.1862 1.4843
H -1.2140 -1.6793 1.1929
H -0.8837 -1.2875 2.8778
H -2.4036 -0.7370 2.1240

**CS(=O)(=O)[C@@H]1CC[C@H](F)C1=O, C6H9FO3S**

Frequencies (harmonic, cm-1): 50, 57, 150, 170, 190, 223, 263, 281, 290, 352, 372, 472, 501, 512, 591, 604, 652, 715, 784, 847, 881, 942, 979, 981, 990, 1040, 1074, 1118, 1169, 1176, 1186, 1202, 1257, 1258, 1325, 1336, 1345, 1358, 1376, 1397, 1456, 1465, 1501, 1512, 1813, 3023, 3065, 3069, 3083, 3104, 3129, 3148, 3169, 3189
Zero-point energy: 96.1 kcal/mol
Entropy at 298.15 K (vibrations below 60 cm^-1 counted as 60): 426.8 J/(mol K)
Rotational constants (GHz): 1.739, 0.769, 0.657

20
C6H9FO3S
C 0.2615 0.7216 -2.6717
S -0.4544 -0.4251 -1.5443
O -1.7346 0.0709 -1.1286
O -0.3481 -1.7403 -2.1035
C 0.6255 -0.3841 -0.1098
C 0.0636 -1.3411 0.9572
C -0.7775 -0.4472 1.8799
C 0.0538 0.8161 1.9685
F -0.6363 1.9243 2.3747
C 0.6112 0.9912 0.5588
O 0.9660 2.0281 0.0660
H 1.2487 0.3679 -2.9551
H -0.4032 0.7236 -3.5329
H 0.3075 1.7009 -2.2062
H 1.6193 -0.6429 -0.4720
H -0.5116 -2.1520 0.5170
H 0.8953 -1.7851 1.5037
H -1.7268 -0.2067 1.4031
H -0.9646 -0.8978 2.8503
H 0.9048 0.6777 2.6447

**c1ncc2c(n1)C[C@@H]1CCCCS[C@@H]1CCC2, C14H20N2S**

Frequencies (harmonic, cm-1): 51, 75, 107, 124, 163, 204, 221, 225, 238, 273, 293, 328, 339, 355, 407, 422, 440, 474, 484, 524, 536, 550, 620, 639, 687, 706, 740, 770, 804, 819, 845, 849, 869, 895, 902, 928, 944, 959, 977, 1001, 1005, 1025, 1052, 1055, 1080, 1115, 1116, 1126, 1139, 1169, 1188, 1204, 1212, 1219, 1240, 1251, 1265, 1278, 1281, 1287, 1308, 1312, 1328, 1335, 1354, 1362, 1378, 1382, 1386, 1393, 1400, 1400, 1411, 1436, 1464, 1474, 1482, 1486, 1493, 1494, 1497, 1499, 1508, 1606, 1625, 2984, 3014, 3015, 3019, 3031, 3031, 3035, 3035, 3046, 3060, 3067, 3072, 3073, 3074, 3083, 3092, 3096, 3110, 3151, 3186
Zero-point energy: 203.3 kcal/mol
Entropy at 298.15 K (vibrations below 60 cm^-1 counted as 60): 492.5 J/(mol K)
Rotational constants (GHz): 0.641, 0.396, 0.343

37
C14H20N2S
C -2.8659 -2.0039 -0.0923
N -3.3025 -1.6784 1.1222
C -3.0098 -0.4383 1.5139
C -2.2821 0.4622 0.7449
C -1.8536 -0.0071 -0.5003
N -2.1696 -1.2368 -0.9271
C -1.0109 0.8324 -1.4103
C 0.5027 0.5967 -1.2517
C 0.8896 -0.7426 -1.8836
C 2.3401 -1.2001 -1.6871
C 2.5491 -2.1307 -0.4924
C 2.4513 -1.4845 0.8806
S 0.8768 -0.6762 1.2579
C 1.0482 0.7812 0.1742
C 0.5943 2.0738 0.8822
C -0.5924 2.0336 1.8480
C -1.9926 1.8428 1.2590
H -3.1095 -2.9979 -0.4433
H -3.3761 -0.1433 2.4914
H -1.2832 0.5941 -2.4387
H -1.2303 1.8864 -1.2442
H 0.9871 1.3899 -1.8357
H 0.6831 -0.6558 -2.9526
H 0.2180 -1.5176 -1.5124
H 3.0154 -0.3408 -1.6211
H 2.6457 -1.7490 -2.5790
H 1.8190 -2.9410 -0.5539
H 3.5394 -2.5889 -0.5673
H 2.5702 -2.2409 1.6566
H 3.2443 -0.7464 1.0203
H 2.1292 0.8737 0.0575
H 1.4443 2.4243 1.4694
H 0.4166 2.8366 0.1169
H -0.4136 1.2620 2.5997
H -0.5929 2.9874 2.3799
H -2.1622 2.5815 0.4727
H -2.7172 2.0618 2.0456

**Cc1ccc(N(C)C)[nH]1, C7H12N2**

Frequencies (harmonic, cm-1): 49, 127, 137, 185, 223, 248, 280, 320, 365, 400, 451, 490, 601, 630, 675, 701, 767, 821, 936, 991, 1003, 1027, 1058, 1067, 1074, 1124, 1184, 1188, 1226, 1264, 1280, 1340, 1419, 1433, 1446, 1464, 1475, 1490, 1491, 1503, 1508, 1512, 1519, 1586, 1647, 2966, 2973, 3028, 3083, 3087, 3088, 3132, 3133, 3140, 3244, 3264, 3674
Zero-point energy: 115.1 kcal/mol
Entropy at 298.15 K (vibrations below 60 cm^-1 counted as 60): 397.0 J/(mol K)
Rotational constants (GHz): 3.830, 1.042, 0.876

21
C7H12N2
C -1.6531 -2.4152 1.6206
C -1.0899 -1.1062 1.1926
C -1.3928 0.1745 1.5692
C -0.5499 1.0660 0.8335
C 0.2500 0.2891 0.0325
N 1.2869 0.6005 -0.8611
C 1.7346 1.9745 -0.7309
C 0.9584 0.2946 -2.2499
N -0.0884 -1.0238 0.2487
H -2.1272 -2.9420 0.7909
H -0.8873 -3.0701 2.0396
H -2.4067 -2.2515 2.3872
H -2.1458 0.4480 2.2886
H -0.5382 2.1400 0.8884
H 2.6073 2.1207 -1.3644
H 2.0104 2.1713 0.3020
H 0.9630 2.6959 -1.0338
H 0.1683 0.9523 -2.6357
H 1.8506 0.4174 -2.8617
H 0.6211 -0.7350 -2.3384
H 0.4288 -1.8011 -0.1179

**C[C@@](CF)(CC(=O)O)c1cnncn1, C8H10FN3O2**

Frequencies (harmonic, cm-1): 36, 44, 64, 94, 130, 150, 216, 226, 285, 288, 323, 332, 347, 366, 443, 504, 528, 558, 615, 657, 671, 697, 794, 820, 888, 895, 922, 949, 984, 986, 1006, 1019, 1068, 1075, 1144, 1150, 1160, 1201, 1209, 1247, 1270, 1314, 1325, 1337, 1366, 1405, 1415, 1434, 1458, 1480, 1507, 1514, 1525, 1563, 1601, 1816, 3046, 3054, 3060, 3106, 3120, 3123, 3146, 3205, 3222, 3770
Zero-point energy: 116.2 kcal/mol
Entropy at 298.15 K (vibrations below 60 cm^-1 counted as 60): 474.9 J/(mol K)
Rotational constants (GHz): 0.867, 0.620, 0.457

24
C8H10FN3O2
C -1.2050 1.4138 0.6483
C -0.7511 0.1497 -0.0766
C -1.9432 -0.7886 -0.2532
F -2.4588 -1.1359 0.9845
C -0.2536 0.4697 -1.4882
C 0.9873 1.3196 -1.5138
O 1.6699 1.6069 -0.5661
O 1.2700 1.7247 -2.7661
C 0.3162 -0.6189 0.6802
C 0.6805 -0.3529 2.0046
N 1.5902 -1.0720 2.6461
N 2.1774 -2.0795 1.9984
C 1.8061 -2.3032 0.7453
N 0.8929 -1.6257 0.0415
H -1.9247 1.9464 0.0258
H -1.6978 1.1695 1.5870
H -0.3655 2.0757 0.8482
H -2.7355 -0.2930 -0.8157
H -1.6395 -1.7046 -0.7583
H -1.0304 0.9821 -2.0576
H -0.0146 -0.4505 -2.0240
H 2.0857 2.2383 -2.7103
H 0.2415 0.4540 2.5705
H 2.3022 -3.1256 0.2496